**Conformers of C#C[C@@H](Cl)Cc1ccc([N+](=O)[O-])cc1 (computed, gas phase, atoms numbered as in the SMILES, hydrogens last, ±0.4 kJ/mol)**

conformer: shape, energy above the lowest (kJ/mol)
- 1: C2-C3-C5-C6 65°; C3-C5-C6-C7 83°; C8-C9-N10-O11 179°, 0.00
- 2: C2-C3-C5-C6 173°; C3-C5-C6-C7 -80°; C8-C9-N10-O11 -180°, 0.84
- 3: C2-C3-C5-C6 -59°; C3-C5-C6-C7 88°; C8-C9-N10-O11 0°, 0.84
- 4: C2-C3-C5-C6 -65°; C3-C5-C6-C7 -170°; C8-C9-N10-O11 -180°, 10.18